**Bond strengths, computed (gas phase, 298.15 K, ±0.6 kcal/mol)**

**Brc1ccc2nc(Br)[nH]c2c1**

bond	radicals formed	bond dissociation enthalpy (kcal/mol)
C-H	Brc1[c]c2[nH]c(Br)nc2cc1 + hydrogen atom, [H]	115.0
C-H	Brc1c[c]c2nc(Br)[nH]c2c1 + hydrogen atom, [H]	115.0
C-H	Brc1[c]cc2nc(Br)[nH]c2c1 + hydrogen atom, [H]	114.4
N-H	BrC1=Nc2ccc(Br)cc2[N]1 + hydrogen atom, [H]	97.6
C-Br	Brc1ccc2n[c][nH]c2c1 + bromine atom, [Br]	83.4
C-Br	bromine atom, [Br] + Brc1nc2cc[c]cc2[nH]1	82.1

**Brc1ccc2nc(Cc3ccccc3)[nH]c2c1**

bond	radicals formed	bond dissociation enthalpy (kcal/mol)
C-H	Brc1[c]c2[nH]c(Cc3ccccc3)nc2cc1 + hydrogen atom, [H]	114.6
C-H	Brc1c[c]c2nc(Cc3ccccc3)[nH]c2c1 + hydrogen atom, [H]	114.6
C-H	Brc1[c]cc2nc(Cc3ccccc3)[nH]c2c1 + hydrogen atom, [H]	114.2
C-H	Brc1ccc2nc(Cc3cc[c]cc3)[nH]c2c1 + hydrogen atom, [H]	113.1
C-H	Brc1ccc2nc(Cc3c[c]ccc3)[nH]c2c1 + hydrogen atom, [H]	112.8
C-H	Brc1ccc2nc(Cc3[c]cccc3)[nH]c2c1 + hydrogen atom, [H]	112.6
N-H	Brc1ccc2c(c1)[N]C(Cc1ccccc1)=N2 + hydrogen atom, [H]	100.1
C-C	Brc1ccc2n[c][nH]c2c1 + benzyl radical, [CH2]c1ccccc1	98.4
C-C	[CH2]c1nc2ccc(Br)cc2[nH]1 + phenyl radical, [c]1ccccc1	92.2
C-H	Brc1ccc2nc([CH]c3ccccc3)[nH]c2c1 + hydrogen atom, [H]	83.1
C-Br	bromine atom, [Br] + [c]1ccc2nc(Cc3ccccc3)[nH]c2c1	82.5

**Brc1ccc2nc[nH]c2c1**

bond	radicals formed	bond dissociation enthalpy (kcal/mol)
C-H	Brc1ccc2n[c][nH]c2c1 + hydrogen atom, [H]	116.0
C-H	Brc1c[c]c2nc[nH]c2c1 + hydrogen atom, [H]	114.7
C-H	Brc1[c]c2[nH]cnc2cc1 + hydrogen atom, [H]	114.6
C-H	Brc1[c]cc2nc[nH]c2c1 + hydrogen atom, [H]	114.3
N-H	Brc1ccc2c(c1)[N]C=N2 + hydrogen atom, [H]	99.6
C-Br	bromine atom, [Br] + [c]1ccc2nc[nH]c2c1	82.2

**Brc1nc2ccc(-c3ccccc3)cc2[nH]1**

bond	radicals formed	bond dissociation enthalpy (kcal/mol)
C-C	Brc1nc2cc[c]cc2[nH]1 + phenyl radical, [c]1ccccc1	118.4
C-H	Brc1nc2[c]cc(-c3ccccc3)cc2[nH]1 + hydrogen atom, [H]	114.8
C-H	Brc1nc2ccc(-c3ccccc3)[c]c2[nH]1 + hydrogen atom, [H]	113.8
C-H	Brc1nc2ccc(-c3cc[c]cc3)cc2[nH]1 + hydrogen atom, [H]	113.0
C-H	Brc1nc2c[c]c(-c3ccccc3)cc2[nH]1 + hydrogen atom, [H]	113.0
C-H	Brc1nc2ccc(-c3c[c]ccc3)cc2[nH]1 + hydrogen atom, [H]	112.6
C-H	Brc1nc2ccc(-c3[c]cccc3)cc2[nH]1 + hydrogen atom, [H]	112.3
N-H	BrC1=Nc2ccc(-c3ccccc3)cc2[N]1 + hydrogen atom, [H]	95.9
C-Br	bromine atom, [Br] + [c]1nc2ccc(-c3ccccc3)cc2[nH]1	83.5

**Brc1nc2ccc(Cc3ccccc3)cc2[nH]1**

bond	radicals formed	bond dissociation enthalpy (kcal/mol)
C-H	Brc1nc2[c]cc(Cc3ccccc3)cc2[nH]1 + hydrogen atom, [H]	114.6
C-H	Brc1nc2ccc(Cc3ccccc3)[c]c2[nH]1 + hydrogen atom, [H]	114.1
C-H	Brc1nc2c[c]c(Cc3ccccc3)cc2[nH]1 + hydrogen atom, [H]	113.0
C-H	Brc1nc2ccc(Cc3cc[c]cc3)cc2[nH]1 + hydrogen atom, [H]	112.9
C-H	Brc1nc2ccc(Cc3[c]cccc3)cc2[nH]1 + hydrogen atom, [H]	112.7
C-H	Brc1nc2ccc(Cc3c[c]ccc3)cc2[nH]1 + hydrogen atom, [H]	112.6
N-H	BrC1=Nc2ccc(Cc3ccccc3)cc2[N]1 + hydrogen atom, [H]	96.7
C-C	Brc1nc2cc[c]cc2[nH]1 + benzyl radical, [CH2]c1ccccc1	91.3
C-C	[CH2]c1ccc2nc(Br)[nH]c2c1 + phenyl radical, [c]1ccccc1	90.5
C-Br	bromine atom, [Br] + [c]1nc2ccc(Cc3ccccc3)cc2[nH]1	83.5
C-H	Brc1nc2ccc([CH]c3ccccc3)cc2[nH]1 + hydrogen atom, [H]	82.9

**C#Cc1ccc2nc(-c3ccccc3)[nH]c2c1**

bond	radicals formed	bond dissociation enthalpy (kcal/mol)
C-C	[C]#C + [c]1ccc2nc(-c3ccccc3)[nH]c2c1	140.4
C-H	[C]#Cc1ccc2nc(-c3ccccc3)[nH]c2c1 + hydrogen atom, [H]	128.3
C-C	C#Cc1ccc2n[c][nH]c2c1 + phenyl radical, [c]1ccccc1	124.7
C-H	C#Cc1c[c]c2nc(-c3ccccc3)[nH]c2c1 + hydrogen atom, [H]	114.7
C-H	C#Cc1[c]c2[nH]c(-c3ccccc3)nc2cc1 + hydrogen atom, [H]	114.7
C-H	C#Cc1[c]cc2nc(-c3ccccc3)[nH]c2c1 + hydrogen atom, [H]	114.3
C-H	C#Cc1ccc2nc(-c3cc[c]cc3)[nH]c2c1 + hydrogen atom, [H]	113.0
C-H	C#Cc1ccc2nc(-c3c[c]ccc3)[nH]c2c1 + hydrogen atom, [H]	112.8
C-H	C#Cc1ccc2nc(-c3[c]cccc3)[nH]c2c1 + hydrogen atom, [H]	111.4
N-H	C#Cc1ccc2c(c1)[N]C(c1ccccc1)=N2 + hydrogen atom, [H]	94.8

**C#Cc1ccc2nc(Br)[nH]c2c1**

bond	radicals formed	bond dissociation enthalpy (kcal/mol)
C-C	[C]#C + Brc1nc2cc[c]cc2[nH]1	140.2
C-H	[C]#Cc1ccc2nc(Br)[nH]c2c1 + hydrogen atom, [H]	129.6
C-H	C#Cc1[c]c2[nH]c(Br)nc2cc1 + hydrogen atom, [H]	115.1
C-H	C#Cc1c[c]c2nc(Br)[nH]c2c1 + hydrogen atom, [H]	115.1
C-H	C#Cc1[c]cc2nc(Br)[nH]c2c1 + hydrogen atom, [H]	114.4
N-H	C#Cc1ccc2c(c1)[N]C(Br)=N2 + hydrogen atom, [H]	98.9
C-Br	C#Cc1ccc2n[c][nH]c2c1 + bromine atom, [Br]	83.5

**C#Cc1ccc2nc(C#N)[nH]c2c1**

bond	radicals formed	bond dissociation enthalpy (kcal/mol)
C-C	[C]#C + N#Cc1nc2cc[c]cc2[nH]1	140.0
C-C	C#Cc1ccc2n[c][nH]c2c1 + [C]#N	132.5
C-H	[C]#Cc1ccc2nc(C#N)[nH]c2c1 + hydrogen atom, [H]	130.8
C-H	C#Cc1[c]c2[nH]c(C#N)nc2cc1 + hydrogen atom, [H]	115.3
C-H	C#Cc1c[c]c2nc(C#N)[nH]c2c1 + hydrogen atom, [H]	115.3
C-H	C#Cc1[c]cc2nc(C#N)[nH]c2c1 + hydrogen atom, [H]	114.6
N-H	C#Cc1ccc2c(c1)[N]C(C#N)=N2 + hydrogen atom, [H]	98.5